Geometry, calculated (isolated molecules, Å, at the energy minimum):

21
C8H10N2O
O -1.4758 -1.6935 -0.2159
N -0.6748 -0.0061 1.0909
H -1.5052 1.0280 -1.2419
H -2.4391 -0.7792 2.7654
H -0.5054 1.2034 -2.6896
H -1.0381 -0.3995 -2.1427
C -0.6960 0.5804 -1.8177
C -2.6772 -1.1887 1.7864
C 2.7889 0.4745 0.6035
C 0.5460 0.4705 -0.9884
C 1.8018 0.6743 -1.5512
C 2.9423 0.6663 -0.7605
N 1.6049 0.2488 1.1739
H -3.5612 -0.6803 1.4044
H -0.6135 0.2508 2.0628
C -1.5592 -1.0182 0.7881
H 3.9212 0.8296 -1.1856
H -2.9046 -2.2467 1.8718
H 1.8752 0.8655 -2.6138
H 3.6404 0.4983 1.2700
C 0.5293 0.2220 0.3903
SMILES: CC(=O)Nc1ncccc1C